Bond strengths (computed, isolated molecules, 298.15 K, machine-learned potential, ±0.5 kcal/mol):

CCCS(=O)(=O)NCOC(C)=O

bond	radicals formed	bond dissociation enthalpy (kcal/mol)
C-C	[CH3] (methyl radical) + [CH2]CS(=O)(=O)NCOC(C)=O	88.1
C-C	[CH2]C (ethyl radical) + [CH2]S(=O)(=O)NCOC(C)=O	91.0
C-S	[CH2]CC + CC(=O)OCN[S](=O)=O	74.9
N-S	CCC[S](=O)=O + CC(=O)OC[NH]	76.3
C-N	CCCS([NH])(=O)=O + [CH2]OC(C)=O	91.4
C-O	[CH2]NS(=O)(=O)CCC + CC([O])=O	87.7
C-O	CCCS(=O)(=O)NC[O] + C[C]=O (acetyl radical)	99.6
C-C	CCCS(=O)(=O)NCO[C]=O + [CH3] (methyl radical)	95.1
C-H	[CH2]CCS(=O)(=O)NCOC(C)=O + [H] (hydrogen atom)	101.7
C-H	C[CH]CS(=O)(=O)NCOC(C)=O + [H] (hydrogen atom)	97.2
C-H	CC[CH]S(=O)(=O)NCOC(C)=O + [H] (hydrogen atom)	98.9
N-H	CCCS(=O)(=O)[N]COC(C)=O + [H] (hydrogen atom)	104.6
C-H	CCCS(=O)(=O)N[CH]OC(C)=O + [H] (hydrogen atom)	100.1
C-H	[CH2]C(=O)OCNS(=O)(=O)CCC + [H] (hydrogen atom)	98.5

N#Cc1cc(N)no1

bond	radicals formed	bond dissociation enthalpy (kcal/mol)
C-C	[C]#N + Nc1c[c]on1	134.0
C-N	N#Cc1c[c]no1 + [NH2] (amino radical)	111.5
C-H	N#Cc1[c]c(N)no1 + [H] (hydrogen atom)	122.2
N-H	N#Cc1cc([NH])no1 + [H] (hydrogen atom)	96.2

N#CCc1ccc(F)cc1

bond	radicals formed	bond dissociation enthalpy (kcal/mol)
C-C	[C]#N + [CH2]c1ccc(F)cc1	106.8
C-C	[CH2]C#N + Fc1cc[c]cc1	95.1
C-F	N#CCc1cc[c]cc1 + [F] (fluorine atom)	125.9
C-H	N#C[CH]c1ccc(F)cc1 + [H] (hydrogen atom)	81.6
C-H	N#CCc1[c]cc(F)cc1 + [H] (hydrogen atom)	113.4
C-H	N#CCc1c[c]c(F)cc1 + [H] (hydrogen atom)	115.6

CC(C)C(C[N+](=O)[O-])C(=O)NCC(N)=O

bond	radicals formed	bond dissociation enthalpy (kcal/mol)
C-C	[CH3] (methyl radical) + C[CH]C(C[N+](=O)[O-])C(=O)NCC(N)=O	87.6
C-C	C[CH]C (isopropyl radical) + NC(=O)CNC(=O)[CH]C[N+](=O)[O-]	83.8
C-C	CC(C)[CH]C(=O)NCC(N)=O + [CH2][N+](=O)[O-]	83.6
C-C	CC(C)[CH]C[N+](=O)[O-] + NC(=O)CN[C]=O	87.7
C-N	CC(C)C([C]=O)C[N+](=O)[O-] + [NH]CC(N)=O	97.3
C-N	CC(C)C(C[N+](=O)[O-])C([NH])=O + [CH2]C(N)=O	94.9
C-C	[CH2]NC(=O)C(C[N+](=O)[O-])C(C)C + N[C]=O	82.1
C-N	CC(C)C(C[N+](=O)[O-])C(=O)NC[C]=O + [NH2] (amino radical)	101.6
C-H	[CH2]C(C)C(C[N+](=O)[O-])C(=O)NCC(N)=O + [H] (hydrogen atom)	101.4
C-H	C[C](C)C(C[N+](=O)[O-])C(=O)NCC(N)=O + [H] (hydrogen atom)	95.5
C-H	CC(C)[C](C[N+](=O)[O-])C(=O)NCC(N)=O + [H] (hydrogen atom)	94.0
C-H	CC(C)C([CH][N+](=O)[O-])C(=O)NCC(N)=O + [H] (hydrogen atom)	96.3
N-H	CC(C)C(C[N+](=O)[O-])C(=O)[N]CC(N)=O + [H] (hydrogen atom)	109.5
C-H	CC(C)C(C[N+](=O)[O-])C(=O)N[CH]C(N)=O + [H] (hydrogen atom)	85.1
N-H	CC(C)C(C[N+](=O)[O-])C(=O)NCC([NH])=O + [H] (hydrogen atom)	113.3
C-N	[CH2]C(C(=O)NCC(N)=O)C(C)C + O=[N+][O-]	61.4

CC(=O)CC=NOC(=O)CC#N

bond	radicals formed	bond dissociation enthalpy (kcal/mol)
C-C	[CH3] (methyl radical) + N#CCC(=O)ON=CC[C]=O	86.8
C-C	C[C]=O (acetyl radical) + [CH2]C=NOC(=O)CC#N	71.2
C-C	[CH2]C(C)=O + [CH]=NOC(=O)CC#N	92.9
N-O	CC(=O)CC=[N] + N#CCC([O])=O	54.3
C-O	CC(=O)CC=N[O] + N#CC[C]=O	74.6
C-C	CC(=O)CC=NO[C]=O + [CH2]C#N	81.6
C-C	[CH2]C(=O)ON=CCC(C)=O + [C]#N	113.8
C-H	[CH2]C(=O)CC=NOC(=O)CC#N + [H] (hydrogen atom)	96.4
C-H	CC(=O)[CH]C=NOC(=O)CC#N + [H] (hydrogen atom)	85.1
C-H	CC(=O)C[C]=NOC(=O)CC#N + [H] (hydrogen atom)	105.7
C-H	CC(=O)CC=NOC(=O)[CH]C#N + [H] (hydrogen atom)	91.3

CN=CF

bond	radicals formed	bond dissociation enthalpy (kcal/mol)
C-N	[CH3] (methyl radical) + [N]=CF	83.2
C-F	[CH]=NC + [F] (fluorine atom)	117.9
C-H	[CH2]N=CF + [H] (hydrogen atom)	89.8
C-H	CN=[C]F + [H] (hydrogen atom)	103.1